Calculated forces (±9 meV/Å), one bond to hydrogen stretched or pressed. Atoms in the order of the SMILES, hydrogens last

molecule                    bond    relaxed length (Å)  length (Å)  force on H, away from its neighbour (meV/Å)  energy above the relaxed shape (meV)
CC[C@@H](N=O)OC             C1–H9   1.090               1.308       -3927                                        526
C=C[C@@H]1C=CCC[C@@H]1C#N   C5–H16  1.083               1.301       -4100                                        546
C=CC[C@@H](Br)CCOC(C)=O     C1–H13  1.083               1.192       -2759                                        166
Cc1ccc([C@@](O)(C#N)CS)cc1  C4–H18  1.082               0.952       6664                                         382
N#CCCO/C=C/CCO              C4–H14  1.088               1.002       3733                                         149
NC(CC(=O)O)CC(=O)O          C2–H13  1.092               0.961       6240                                         356